Computed positions (Å), a relaxed molecule. Atoms in the order of the SMILES, hydrogens last

## CC(=O)NCN(C)C(=O)Cc1ccc(Cl)cc1

atom x y z
C1 0.952 -3.343 1.071
C2 -0.356 -2.756 0.608
O3 -0.831 -3.007 -0.486
N4 -0.996 -1.959 1.510
C5 -2.193 -1.248 1.144
N6 -1.935 -0.020 0.405
C7 -2.012 -0.067 -1.048
C8 -1.308 0.957 1.111
O9 -1.068 0.819 2.307
C10 -0.857 2.205 0.378
C11 0.459 1.950 -0.322
C12 0.608 2.167 -1.689
C13 1.821 1.925 -2.327
C14 2.891 1.456 -1.581
Cl15 4.408 1.153 -2.359
C16 2.767 1.229 -0.216
C17 1.552 1.479 0.406
H18 1.676 -3.257 0.266
H19 1.338 -2.859 1.967
H20 0.802 -4.401 1.280
H21 -0.488 -1.598 2.299
H22 -2.724 -0.994 2.056
H23 -2.797 -1.895 0.516
H24 -1.127 -0.528 -1.484
H25 -2.878 -0.661 -1.328
H26 -2.138 0.931 -1.452
H27 -0.734 2.967 1.144
H28 -1.602 2.554 -0.334
H29 -0.231 2.531 -2.270
H30 1.935 2.098 -3.386
H31 3.615 0.867 0.346
H32 1.446 1.306 1.470

Double bonds: C2=O3, C8=O9
Aromatic bonds: C11:C12, C11:C17, C12:C13, C13:C14, C14:C16, C16:C17